Calculated bond strengths (isolated molecules, 298.15 K, some bonds left out, ±0.03 eV)

C=CCNS(=O)(=O)Cc1ccccc1

| bond | radicals formed | bond dissociation enthalpy (eV) |
| --- | --- | --- |
| C-H | C=CCNS(=O)(=O)Cc1[c]cccc1 + hydrogen atom, [H] | 4.905 |
| C-H | C=CCNS(=O)(=O)Cc1cc[c]cc1 + hydrogen atom, [H] | 4.901 |
| C-H | C=CCNS(=O)(=O)Cc1c[c]ccc1 + hydrogen atom, [H] | 4.899 |
| C-H | [CH]=CCNS(=O)(=O)Cc1ccccc1 + hydrogen atom, [H] | 4.838 |
| C-H | C=[C]CNS(=O)(=O)Cc1ccccc1 + hydrogen atom, [H] | 4.752 |
| C-C | [CH2]S(=O)(=O)NCC=C + phenyl radical, [c]1ccccc1 | 4.626 |
| N-H | C=CC[N]S(=O)(=O)Cc1ccccc1 + hydrogen atom, [H] | 4.408 |
| C-C | vinyl radical, [CH]=C + [CH2]NS(=O)(=O)Cc1ccccc1 | 4.216 |
| C-H | C=CCNS(=O)(=O)[CH]c1ccccc1 + hydrogen atom, [H] | 3.990 |
| C-H | C=C[CH]NS(=O)(=O)Cc1ccccc1 + hydrogen atom, [H] | 3.465 |
| N-S | C=CC[NH] + O=[S](=O)Cc1ccccc1 | 3.298 |
| C-N | allyl radical, [CH2]C=C + [NH]S(=O)(=O)Cc1ccccc1 | 3.261 |
| C-S | C=CCN[S](=O)=O + benzyl radical, [CH2]c1ccccc1 | 2.764 |

CSCOC(=O)C(N)S(C)(=O)=O

| bond | radicals formed | bond dissociation enthalpy (eV) |
| --- | --- | --- |
| N-H | CSCOC(=O)C([NH])S(C)(=O)=O + hydrogen atom, [H] | 4.551 |
| C-H | [CH2]S(=O)(=O)C(N)C(=O)OCSC + hydrogen atom, [H] | 4.546 |
| C-O | CSC[O] + CS(=O)(=O)C(N)[C]=O | 4.402 |
| C-H | CS[CH]OC(=O)C(N)S(C)(=O)=O + hydrogen atom, [H] | 4.221 |
| C-H | [CH2]SCOC(=O)C(N)S(C)(=O)=O + hydrogen atom, [H] | 4.185 |
| C-N | CSCOC(=O)[CH]S(C)(=O)=O + amino radical, [NH2] | 3.900 |
| C-O | [CH2]SC + CS(=O)(=O)C(N)C([O])=O | 3.753 |
| C-C | CSCO[C]=O + CS(=O)(=O)[CH]N | 3.614 |
| C-H | CSCOC(=O)[C](N)S(C)(=O)=O + hydrogen atom, [H] | 3.578 |
| C-S | methyl radical, [CH3] + CS(=O)(=O)C(N)C(=O)OC[S] | 3.315 |
| C-S | C[S] + [CH2]OC(=O)C(N)S(C)(=O)=O | 3.270 |
| C-S | CSCOC(=O)[CH]N + C[S](=O)=O | 2.347 |

N#Cc1ccc2ccc(-c3ccccc3)cc2n1

| bond | radicals formed | bond dissociation enthalpy (eV) |
| --- | --- | --- |
| C-C | [C]#N + [c]1ccc2ccc(-c3ccccc3)cc2n1 | 5.420 |
| C-C | N#Cc1ccc2cc[c]cc2n1 + phenyl radical, [c]1ccccc1 | 5.145 |
| C-H | N#Cc1ccc2ccc(-c3ccccc3)[c]c2n1 + hydrogen atom, [H] | 4.999 |
| C-H | N#Cc1[c]cc2ccc(-c3ccccc3)cc2n1 + hydrogen atom, [H] | 4.977 |
| C-H | N#Cc1ccc2[c]cc(-c3ccccc3)cc2n1 + hydrogen atom, [H] | 4.909 |
| C-H | N#Cc1c[c]c2ccc(-c3ccccc3)cc2n1 + hydrogen atom, [H] | 4.905 |
| C-H | N#Cc1ccc2ccc(-c3cc[c]cc3)cc2n1 + hydrogen atom, [H] | 4.904 |
| C-H | N#Cc1ccc2c[c]c(-c3ccccc3)cc2n1 + hydrogen atom, [H] | 4.892 |
| C-H | N#Cc1ccc2ccc(-c3[c]cccc3)cc2n1 + hydrogen atom, [H] | 4.891 |
| C-H | N#Cc1ccc2ccc(-c3c[c]ccc3)cc2n1 + hydrogen atom, [H] | 4.890 |

COc1ncncc1C(C)c1cncc2nnc(O)cc12

| bond | radicals formed | bond dissociation enthalpy (eV) |
| --- | --- | --- |
| C-O | COc1ncncc1C(C)c1cncc2nn[c]cc12 + hydroxyl radical, [OH] | 5.074 |
| C-H | COc1ncncc1C(C)c1cncc2nnc(O)[c]c12 + hydrogen atom, [H] | 4.916 |
| C-H | COc1n[c]ncc1C(C)c1cncc2nnc(O)cc12 + hydrogen atom, [H] | 4.729 |
| C-H | COc1ncncc1C(C)c1[c]ncc2nnc(O)cc12 + hydrogen atom, [H] | 4.694 |
| C-H | COc1ncncc1C(C)c1cn[c]c2nnc(O)cc12 + hydrogen atom, [H] | 4.684 |
| C-H | COc1ncn[c]c1C(C)c1cncc2nnc(O)cc12 + hydrogen atom, [H] | 4.674 |
| C-O | methoxy radical, C[O] + CC(c1[c]ncnc1)c1cncc2nnc(O)cc12 | 4.617 |
| C-H | [CH2]C(c1cncnc1OC)c1cncc2nnc(O)cc12 + hydrogen atom, [H] | 4.461 |
| C-H | [CH2]Oc1ncncc1C(C)c1cncc2nnc(O)cc12 + hydrogen atom, [H] | 4.307 |
| O-H | COc1ncncc1C(C)c1cncc2nnc([O])cc12 + hydrogen atom, [H] | 4.203 |
| C-C | COc1[c]cncn1 + C[CH]c1cncc2nnc(O)cc12 | 3.971 |
| C-C | C[CH]c1cncnc1OC + Oc1cc2[c]cncc2nn1 | 3.939 |
| C-H | COc1ncncc1[C](C)c1cncc2nnc(O)cc12 + hydrogen atom, [H] | 3.721 |
| C-O | methyl radical, [CH3] + CC(c1cncnc1[O])c1cncc2nnc(O)cc12 | 3.412 |
| C-C | COc1ncncc1[CH]c1cncc2nnc(O)cc12 + methyl radical, [CH3] | 3.132 |